# Calculated isomers (gas phase, 298.15 K)

## C8H13FO (±1.9 kJ/mol)

isomer	relative enthalpy (kJ/mol)
CC(=O)[C@@H]1CCCC[C@H]1F	0
CC(C)CC(=O)/C=C/CF	91
COC[C@@H]1C[C@@H]1/C=C/CF	242

## C15H26N4O2S (±1.3 kJ/mol)

isomer	relative enthalpy (kJ/mol)
C[C@@H](c1nc(C(C)(C)C)ns1)[C@@H]1CCC[C@@](/C=N/O)(NO)C1	0
C[C@@H](c1nc(C(C)(C)C)ns1)[C@H]1CCC[C@@](/C=N/O)(NO)C1	0
C[C@@H](c1nc(C(C)(C)C)ns1)[C@@H]1CCC[C@@](/C=N\O)(NO)C1	4

## C9H9F3O2 (±1 kJ/mol)

isomer	relative enthalpy (kJ/mol)
C#CC/C=C/[C@@H](OC=C)OC(F)(F)F	0
C#CC/C=C\[C@@H](OC=C)OC(F)(F)F	9

## C13H17N (±1 kJ/mol)

isomer	relative enthalpy (kJ/mol)
NCC/C=C\c1cccc(C2CC2)c1	0
NCC/C=C/c1cccc(C2CC2)c1	1

## C3H6F3NO2Si (±1.9 kJ/mol)

isomer	relative enthalpy (kJ/mol)
NC(=O)[SiH2]OCC(F)(F)F	0
NC(=O)[SiH2]COC(F)(F)F	106
O/N=C(/[SiH3])COC(F)(F)F	304

## C9H13N (±0.8 kJ/mol)

isomer	relative enthalpy (kJ/mol)
C#C[C@@H]1CCC[C@H](C=C)N1	0
C#C[C@@H]1CCC[C@@H](C=C)N1	9